Calculated reaction thermochemistry (isolated molecules, 298.15 K, ±3 kJ/mol)

reaction                                                                                          type                                                   reaction enthalpy (kJ/mol)  ΔG (kJ/mol)
CC(=O)NC1CCN(C=O)C(=O)C1 + C (methane) ⇌ CC (ethane) + O=CNC1CCN(C=O)C(=O)C1                      exchange of groups with methane                        40.3                        39.4
CC(=O)NC1CCN(C=O)C(=O)C1 + ClCl (chlorine) ⇌ CC(=O)NC1CCN(C=O)C(=O)C1Cl + Cl (hydrogen chloride)  chlorination of a saturated carbon                     -111.8                      -107.7
CC(=O)NC1CCN(C=O)C(=O)C1 + O (water) ⇌ CC(=O)O (acetic acid) + NC1CCN(C=O)C(=O)C1                 hydrolysis of the C(=O)-N bond                         18.7                        14.7
CC(=O)NC1CCN(C=O)C(=O)C1 + OO (hydrogen peroxide) ⇌ CC(=O)NC1CCN(C(=O)O)C(=O)C1 + O (water)       oxidation of the C(=O)-H group with hydrogen peroxide  -353.3                      -344.7
CC(=O)NC1CCN(CN)C(=O)C1 + O (water) ⇌ CC(=O)O (acetic acid) + NCN1CCC(N)CC1=O                     hydrolysis of the C(=O)-N bond                         22.3                        17.5
CC(=O)NC1CCN(CN)C(=O)C1 + ClCl (chlorine) ⇌ CC(=O)NC1(Cl)CCN(CN)C(=O)C1 + Cl (hydrogen chloride)  chlorination of a saturated carbon                     -128.9                      -123.5
CC(=O)NC1CCN(CN)C(=O)C1 + ClCl (chlorine) ⇌ NCN1CCC(NC(=O)CCl)CC1=O + Cl (hydrogen chloride)      chlorination of a saturated carbon                     -110.5                      -104.8
CC(=O)NC1CCN(CN)C(=O)C1 + C (methane) ⇌ CC (ethane) + NCN1CCC(NC=O)CC1=O                          exchange of groups with methane                        37.7                        37.8